Enthalpies of isomers (calculated, isolated molecules, 298.15 K, ±1.2 kJ/mol)

**C7H5FO2**

isomer	ΔH relative to the lowest isomer listed (kJ/mol)
O=C(O)c1ccc(F)cc1	0
O=C(O)c1cccc(F)c1	3
O=C(O)c1ccccc1F	17
O=C1C=CC(=O)C(CF)=C1	157
[O-]/[O+]=C\c1ccc(F)cc1	468

**C11H19BrS**

isomer	ΔH relative to the lowest isomer listed (kJ/mol)
S[C@]12CCCC[C@@H]1C[C@H](Br)CCC2	0
S[C@]12CCCC[C@H]1C[C@H](Br)CCC2	1
S[C@]12CCCC[C@@H]1C[C@@H](Br)CCC2	4
S[C@]12CCCC[C@H]1C[C@@H](Br)CCC2	9

**C14H25N2OPS**

isomer	ΔH relative to the lowest isomer listed (kJ/mol)
C#C[C@H]1S[C@H](O)N[C@@]2(CC)CNCC[C@@H]2[C@H]1P(C)C	0
C#C[C@H]1S[C@H](O)N[C@@]2(CC)CNCC[C@H]2[C@H]1P(C)C	7
C#C[C@H]1S[C@H](O)N[C@]2(CC)CNCC[C@@H]2[C@@H]1P(C)C	7
C#C[C@H]1S[C@H](O)N[C@]2(CC)CNCC[C@H]2[C@@H]1P(C)C	11